# Electron affinities of radicals, calculated (gas phase, 298.15 K, from a machine-learned potential, ±2 kJ/mol)

radical,anion,electron affinity (kJ/mol)
CN(C)C(O)[C](O)C=O,CN(C)C(O)[C-](O)C=O,176
CCOC1CC1C[O],CCOC1CC1C[O-],198
O=C([CH]C1CC1)c1cccc(Cl)c1,O=C([CH-]C1CC1)c1cccc(Cl)c1,201
[CH2]C(=O)CCC(=O)OC(C)CC(C)(C)C,[CH2-]C(=O)CCC(=O)OC(C)CC(C)(C)C,202
CC(=O)[CH]CC(=O)OC(C)CC(C)(C)C,CC(=O)[CH-]CC(=O)OC(C)CC(C)(C)C,204
CC(=O)C[CH]C(=O)OC(C)CC(C)(C)C,CC(=O)C[CH-]C(=O)OC(C)CC(C)(C)C,210
COC(=O)[CH]NS(=O)(=O)c1cccc(F)c1,COC(=O)[CH-]NS(=O)(=O)c1cccc(F)c1,213
O=C(CC(=O)c1ccc(Cl)cc1)[C]1CC1,O=C(CC(=O)[C-]1CC1)c1ccc(Cl)cc1,223
CS(=O)(=O)[CH]OC(=O)NCS,CS(=O)(=O)[CH-]OC(=O)NCS,229
[CH2]S(=O)(=O)COC(=O)NCS,[CH2-]S(=O)(=O)COC(=O)NCS,259
COC(O)(C[S])C(F)(F)F,COC(O)(C[S-])C(F)(F)F,277
CS(=O)(=O)COC(=O)NC[S],CS(=O)(=O)COC(=O)NC[S-],280
CN(C)C(O)C([O])C=O,CN(C)C(O)C([O-])C=O,284
CN(C)C([O])C(O)C=O,CN(C)C([O-])C(O)C=O,298
O=C([CH]C(=O)C1CC1)c1ccc(Cl)cc1,O=C([CH-]C(=O)C1CC1)c1ccc(Cl)cc1,304
COC([O])(CS)C(F)(F)F,COC([O-])(CS)C(F)(F)F,333
COC(=O)C[N]S(=O)(=O)c1cccc(F)c1,COC(=O)C[N-]S(=O)(=O)c1cccc(F)c1,346
CS(=O)(=O)COC(=O)[N]CS,CS(=O)(=O)COC(=O)[N-]CS,361